Computed positions (Å), relaxed molecules. Atoms in the order of the SMILES, hydrogens last

| atom | x (Å) | y (Å) | z (Å) |
| --- | --- | --- | --- |
| C1 | 0.158 | 0.574 | -4.585 |
| C2 | 0.862 | 0.188 | -3.522 |
| C3 | 0.310 | -0.579 | -2.363 |
| C4 | 0.403 | 0.181 | -1.025 |
| C5 | -0.412 | 1.443 | -1.106 |
| C6 | -1.522 | 1.724 | -0.421 |
| C7 | 0.020 | -0.743 | 0.127 |
| C8 | 0.333 | -0.197 | 1.524 |
| C9 | 1.796 | 0.094 | 1.672 |
| C10 | 2.303 | 1.296 | 1.944 |
| C11 | -0.098 | -1.178 | 2.621 |
| C12 | -1.563 | -1.557 | 2.582 |
| O13 | -2.332 | -0.357 | 2.568 |
| H14 | 0.615 | 1.127 | -5.393 |
| H15 | -0.895 | 0.342 | -4.671 |
| H16 | 1.916 | 0.446 | -3.467 |
| H17 | 0.867 | -1.514 | -2.258 |
| H18 | -0.734 | -0.838 | -2.556 |
| H19 | 1.451 | 0.476 | -0.895 |
| H20 | -0.061 | 2.167 | -1.834 |
| H21 | -1.936 | 1.059 | 0.325 |
| H22 | -2.043 | 2.656 | -0.591 |
| H23 | -1.044 | -0.976 | 0.050 |
| H24 | 0.557 | -1.690 | -0.001 |
| H25 | -0.212 | 0.735 | 1.674 |
| H26 | 2.469 | -0.753 | 1.550 |
| H27 | 1.658 | 2.155 | 2.063 |
| H28 | 3.367 | 1.449 | 2.052 |
| H29 | 0.494 | -2.096 | 2.546 |
| H30 | 0.124 | -0.731 | 3.592 |
| H31 | -1.784 | -2.158 | 1.695 |
| H32 | -1.807 | -2.158 | 3.462 |
| H33 | -3.258 | -0.590 | 2.645 |

Bonds of each atom but hydrogen, with their lengths:
C1: C2 1.332, H14 1.081, H15 1.082
C2: C1 1.332, C3 1.495, H16 1.087
C3: C2 1.495, C4 1.542, H17 1.093, H18 1.093
C4: C3 1.542, C5 1.504, C7 1.526, H19 1.096
C5: C4 1.504, C6 1.334, H20 1.085
C6: C5 1.334, H21 1.082, H22 1.081
C7: C4 1.526, C8 1.532, H23 1.092, H24 1.096
C8: C7 1.532, C9 1.499, C11 1.533, H25 1.090
C9: C8 1.499, C10 1.333, H26 1.089
C10: C9 1.333, H27 1.081, H28 1.080
C11: C8 1.533, C12 1.514, H29 1.095, H30 1.092
C12: C11 1.514, O13 1.425, H31 1.094, H32 1.093
O13: C12 1.425, H33 0.958

Double bonds: C1=C2, C5=C6, C9=C10

C4 [C@@H]: H19, C5, C7 clockwise seen from C3
C8 [C@H]: H25, C9, C11 anticlockwise seen from C7

SMILES: C=CC[C@@H](C=C)C[C@H](C=C)CCO

| atom | x (Å) | y (Å) | z (Å) |
| --- | --- | --- | --- |
| C1 | -1.187 | -0.497 | 1.500 |
| C2 | -0.583 | -0.564 | 0.103 |
| C3 | -1.675 | -0.641 | -0.956 |
| C4 | 0.326 | 0.629 | -0.146 |
| C5 | 1.192 | 0.602 | -1.392 |
| C6 | 2.345 | 0.621 | -0.711 |
| C7 | 1.677 | 0.649 | 0.646 |
| H8 | -1.813 | 0.392 | 1.600 |
| H9 | -1.809 | -1.369 | 1.700 |
| H10 | -0.414 | -0.450 | 2.268 |
| H11 | 0.036 | -1.465 | 0.031 |
| H12 | -1.252 | -0.718 | -1.957 |
| H13 | -2.302 | 0.252 | -0.921 |
| H14 | -2.319 | -1.506 | -0.794 |
| H15 | -0.246 | 1.554 | -0.029 |
| H16 | 0.954 | 0.579 | -2.447 |
| H17 | 3.385 | 0.624 | -1.007 |
| H18 | 1.837 | -0.234 | 1.267 |
| H19 | 1.852 | 1.542 | 1.246 |

Bonds of each atom but hydrogen, with their lengths:
C1: C2 1.523, H8 1.092, H9 1.090, H10 1.091
C2: C1 1.523, C3 1.523, C4 1.520, H11 1.096
C3: C2 1.523, H12 1.089, H13 1.092, H14 1.091
C4: C2 1.520, C5 1.518, C7 1.566, H15 1.094
C5: C4 1.518, C6 1.339, H16 1.082
C6: C5 1.339, C7 1.513, H17 1.081
C7: C4 1.566, C6 1.513, H18 1.091, H19 1.090

Double bond: C5=C6

SMILES: CC(C)[C@@H]1C=CC1

| atom | x (Å) | y (Å) | z (Å) |
| --- | --- | --- | --- |
| C1 | 2.769 | -2.010 | 3.622 |
| C2 | 1.748 | -1.388 | 2.715 |
| C3 | 0.403 | -1.325 | 3.096 |
| C4 | -0.549 | -0.775 | 2.257 |
| C5 | -0.184 | -0.263 | 1.007 |
| C6 | -1.257 | 0.306 | 0.147 |
| O7 | -2.427 | 0.227 | 0.475 |
| C8 | -0.880 | 0.981 | -1.130 |
| C9 | -1.829 | 1.330 | -1.996 |
| C10 | -1.520 | 2.036 | -3.282 |
| O11 | -0.186 | 2.211 | -3.561 |
| N12 | -2.160 | 1.199 | -4.394 |
| O13 | -3.367 | 1.265 | -4.506 |
| O14 | -1.407 | 0.497 | -5.050 |
| C15 | 1.156 | -0.321 | 0.623 |
| C16 | 2.107 | -0.879 | 1.470 |
| H17 | 2.590 | -1.736 | 4.659 |
| H18 | 2.725 | -3.099 | 3.558 |
| H19 | 3.776 | -1.701 | 3.353 |
| H20 | 0.108 | -1.710 | 4.063 |
| H21 | -1.588 | -0.729 | 2.547 |
| H22 | 0.153 | 1.204 | -1.349 |
| H23 | -2.871 | 1.131 | -1.778 |
| H24 | -2.037 | 2.993 | -3.338 |
| H25 | 0.109 | 1.416 | -4.024 |
| H26 | 1.475 | 0.057 | -0.338 |
| H27 | 3.142 | -0.916 | 1.157 |

Bonds of each atom but hydrogen, with their lengths:
C1: C2 1.501, H17 1.087, H18 1.092, H19 1.087
C2: C1 1.501, C3 1.399, C16 1.392
C3: C2 1.399, C4 1.383, H20 1.082
C4: C3 1.383, C5 1.399, H21 1.080
C5: C4 1.399, C6 1.488, C15 1.395
C6: C5 1.488, O7 1.218, C8 1.493
O7: C6 1.218
C8: C6 1.493, C9 1.331, H22 1.079
C9: C8 1.331, C10 1.499, H23 1.083
C10: C9 1.499, O11 1.374, N12 1.532, H24 1.089
O11: C10 1.374, H25 0.966
N12: C10 1.532, O13 1.214, O14 1.221
O13: N12 1.214
O14: N12 1.221
C15: C5 1.395, C16 1.390, H26 1.081
C16: C2 1.392, C15 1.390, H27 1.082

Double bonds: C6=O7, C8=C9, N12=O13
Aromatic bonds: C2:C3, C2:C16, C3:C4, C4:C5, C5:C15, C15:C16

C10 [C@@H]: H24, O11, N12 clockwise seen from C9
C8=C9 E: C6 and C10 on opposite sides

SMILES: Cc1ccc(C(=O)/C=C/[C@@H](O)[N+](=O)[O-])cc1

| atom | x (Å) | y (Å) | z (Å) |
| --- | --- | --- | --- |
| C1 | -0.662 | -4.208 | -1.373 |
| C2 | 0.726 | -3.644 | -1.267 |
| O3 | 1.714 | -4.295 | -1.525 |
| C4 | 0.886 | -2.209 | -0.792 |
| N5 | -0.357 | -1.465 | -0.817 |
| C6 | -0.347 | -0.260 | -0.370 |
| C7 | 0.797 | 0.469 | 0.137 |
| C8 | 0.865 | 1.710 | 0.694 |
| N9 | -0.093 | 2.582 | 1.100 |
| C10 | 0.263 | 3.975 | 1.270 |
| C11 | -1.503 | 2.303 | 0.976 |
| H12 | -0.602 | -5.253 | -1.663 |
| H13 | -1.181 | -4.098 | -0.422 |
| H14 | -1.236 | -3.632 | -2.097 |
| H15 | 1.653 | -1.753 | -1.424 |
| H16 | 1.307 | -2.265 | 0.219 |
| H17 | -1.302 | 0.248 | -0.425 |
| H18 | 1.760 | -0.012 | 0.039 |
| H19 | 1.861 | 2.084 | 0.900 |
| H20 | -0.300 | 4.399 | 2.100 |
| H21 | 0.053 | 4.563 | 0.372 |
| H22 | 1.324 | 4.055 | 1.494 |
| H23 | -1.713 | 1.297 | 1.330 |
| H24 | -1.862 | 2.399 | -0.054 |
| H25 | -2.051 | 3.009 | 1.598 |

Bonds of each atom but hydrogen, with their lengths:
C1: C2 1.502, H12 1.086, H13 1.089, H14 1.089
C2: C1 1.502, O3 1.211, C4 1.520
O3: C2 1.211
C4: C2 1.520, N5 1.449, H15 1.093, H16 1.097
N5: C4 1.449, C6 1.285
C6: N5 1.285, C7 1.448, H17 1.083
C7: C6 1.448, C8 1.362, H18 1.081
C8: C7 1.362, N9 1.358, H19 1.084
N9: C8 1.358, C10 1.448, C11 1.443
C10: N9 1.448, H20 1.089, H21 1.094, H22 1.087
C11: N9 1.443, H23 1.087, H24 1.095, H25 1.089

Double bonds: C2=O3, N5=C6, C7=C8

N5=C6 Z: C4 and C7 on the same side
C7=C8 Z: C6 and N9 on the same side

SMILES: CC(=O)C/N=C\C=C/N(C)C

| atom | x (Å) | y (Å) | z (Å) |
| --- | --- | --- | --- |
| C1 | -0.579 | -2.420 | 0.431 |
| C2 | -0.303 | -1.019 | -0.114 |
| C3 | -1.277 | -0.723 | -1.251 |
| C4 | 1.130 | -0.955 | -0.634 |
| C5 | -0.521 | -0.042 | 1.069 |
| C6 | -0.347 | 1.406 | 0.735 |
| S7 | -1.545 | 2.432 | 0.348 |
| O8 | 0.965 | 1.735 | 0.798 |
| C9 | 1.355 | 3.028 | 0.438 |
| Br10 | 1.552 | 3.203 | -1.487 |
| H11 | -1.604 | -2.501 | 0.797 |
| H12 | -0.440 | -3.164 | -0.354 |
| H13 | 0.097 | -2.662 | 1.252 |
| H14 | -1.089 | 0.253 | -1.697 |
| H15 | -2.309 | -0.737 | -0.899 |
| H16 | -1.171 | -1.477 | -2.031 |
| H17 | 1.848 | -1.118 | 0.171 |
| H18 | 1.280 | -1.732 | -1.385 |
| H19 | 1.351 | 0.006 | -1.095 |
| H20 | 0.186 | -0.298 | 1.861 |
| H21 | -1.535 | -0.175 | 1.444 |
| H22 | 0.618 | 3.766 | 0.739 |
| H23 | 2.336 | 3.188 | 0.864 |

Bonds of each atom but hydrogen, with their lengths:
C1: C2 1.528, H11 1.091, H12 1.090, H13 1.091
C2: C1 1.528, C3 1.526, C4 1.526, C5 1.550
C3: C2 1.526, H14 1.089, H15 1.090, H16 1.090
C4: C2 1.526, H17 1.091, H18 1.091, H19 1.089
C5: C2 1.550, C6 1.496, H20 1.092, H21 1.089
C6: C5 1.496, S7 1.624, O8 1.354
S7: C6 1.624
O8: C6 1.354, C9 1.398
C9: O8 1.398, Br10 1.943, H22 1.086, H23 1.081
Br10: C9 1.943

Double bond: C6=S7

SMILES: CC(C)(C)CC(=S)OCBr

| atom | x (Å) | y (Å) | z (Å) |
| --- | --- | --- | --- |
| N1 | -0.678 | -0.532 | 3.589 |
| C2 | -0.991 | 0.726 | 2.917 |
| C3 | -1.552 | 0.453 | 1.535 |
| C4 | -0.536 | -0.174 | 0.618 |
| O5 | 0.613 | -0.402 | 0.910 |
| O6 | -1.079 | -0.451 | -0.578 |
| C7 | -0.202 | -1.028 | -1.568 |
| C8 | 0.388 | 0.025 | -2.449 |
| C9 | 1.631 | 0.745 | -2.009 |
| C10 | 1.705 | -0.273 | -3.112 |
| H11 | -0.455 | -0.362 | 4.560 |
| H12 | 0.146 | -0.933 | 3.162 |
| H13 | -1.753 | 1.243 | 3.500 |
| H14 | -0.131 | 1.397 | 2.827 |
| H15 | -2.408 | -0.218 | 1.598 |
| H16 | -1.897 | 1.373 | 1.058 |
| H17 | -0.836 | -1.706 | -2.133 |
| H18 | 0.581 | -1.592 | -1.063 |
| H19 | -0.327 | 0.593 | -3.027 |
| H20 | 2.036 | 0.474 | -1.046 |
| H21 | 1.728 | 1.784 | -2.278 |
| H22 | 2.172 | -1.220 | -2.886 |
| H23 | 1.850 | 0.075 | -4.122 |

Bonds of each atom but hydrogen, with their lengths:
N1: C2 1.460, H11 1.011, H12 1.011
C2: N1 1.460, C3 1.516, H13 1.090, H14 1.095
C3: C2 1.516, C4 1.505, H15 1.089, H16 1.092
C4: C3 1.505, O5 1.207, O6 1.342
O5: C4 1.207
O6: C4 1.342, C7 1.443
C7: O6 1.443, C8 1.494, H17 1.087, H18 1.089
C8: C7 1.494, C9 1.502, C10 1.504, H19 1.081
C9: C8 1.502, C10 1.503, H20 1.079, H21 1.078
C10: C8 1.504, C9 1.503, H22 1.080, H23 1.078

Double bond: C4=O5

SMILES: NCCC(=O)OCC1CC1